Electron affinities of radicals, calculated (isolated molecules, 298.15 K, from a machine-learned potential, ±2 kJ/mol)

{"radical": "[NH]C1CCN(C2CC2)C1", "anion": "[NH-]C1CCN(C2CC2)C1", "electron_affinity_kj_per_mol": 86.5}
{"radical": "O=C(NC1CCCCO1)C1CCCC[N]1", "anion": "O=C(NC1CCCCO1)C1CCCC[N-]1", "electron_affinity_kj_per_mol": 140.6}
{"radical": "CC1CC[C](F)C1=O", "anion": "CC1CC[C-](F)C1=O", "electron_affinity_kj_per_mol": 165.3}
{"radical": "COC(=O)[CH]c1ccc(OC)cc1", "anion": "COC(=O)[CH-]c1ccc(OC)cc1", "electron_affinity_kj_per_mol": 173.2}
{"radical": "C[C]1CCC(F)C1=O", "anion": "C[C-]1CCC(F)C1=O", "electron_affinity_kj_per_mol": 178.5}
{"radical": "[CH2]C(=O)OC1NC1C(C)C", "anion": "[CH2-]C(=O)OC1NC1C(C)C", "electron_affinity_kj_per_mol": 196.7}
{"radical": "CS(=O)(=O)[C]1CCC(Br)C(C(=O)O)C1", "anion": "CS(=O)(=O)[C-]1CCC(Br)C(C(=O)O)C1", "electron_affinity_kj_per_mol": 218.9}
{"radical": "[CH2]S(=O)(=O)C1CC1OC(F)(F)F", "anion": "[CH2-]S(=O)(=O)C1CC1OC(F)(F)F", "electron_affinity_kj_per_mol": 247.0}
{"radical": "[CH2]S(=O)(=O)C1CCC(Br)C(C(=O)O)C1", "anion": "[CH2-]S(=O)(=O)C1CCC(Br)C(C(=O)O)C1", "electron_affinity_kj_per_mol": 250.3}
{"radical": "NC(=O)c1ccc([S])o1", "anion": "NC(=O)c1ccc([S-])o1", "electron_affinity_kj_per_mol": 256.1}
{"radical": "CS(=O)(=O)[C]1CC1OC(F)(F)F", "anion": "CS(=O)(=O)[C-]1CC1OC(F)(F)F", "electron_affinity_kj_per_mol": 276.1}
{"radical": "O=C([N]C1CCCCO1)C1CCCCN1", "anion": "O=C([N-]C1CCCCO1)C1CCCCN1", "electron_affinity_kj_per_mol": 291.4}
{"radical": "CS(=O)(=O)C1CCC(Br)C(C([O])=O)C1", "anion": "CS(=O)(=O)C1CCC(Br)C(C(=O)[O-])C1", "electron_affinity_kj_per_mol": 416.1}
{"radical": "COCCOP([O])(=O)OP(=O)(O)O", "anion": "COCCOP(=O)([O-])OP(=O)(O)O", "electron_affinity_kj_per_mol": 489.5}
{"radical": "COCCOP(=O)(O)OP([O])(=O)O", "anion": "COCCOP(=O)(O)OP(=O)([O-])O", "electron_affinity_kj_per_mol": 508.7}